**Bonds broken and formed (calculated, isolated molecules, 298.15 K, bond dissociation enthalpies in kJ/mol, ±2 kJ/mol)**

C[Si](C)(C)OC=CCC#N + chlorine, ClCl → hydrogen chloride, Cl + C[Si](C)(CCl)OC=CCC#N; broken H-C in C[Si](C)(C)OC=CCC#N 424, Cl-Cl in chlorine, ClCl 242; formed H-Cl in hydrogen chloride, Cl 431, C-Cl in C[Si](C)(CCl)OC=CCC#N 335; ΔH 666 - 766 = -100 kJ/mol

Cc1ccc(C(C)Br)cc1 + chlorine, ClCl → Cc1ccc(C(C)Br)c(Cl)c1 + hydrogen chloride, Cl; broken C-H in Cc1ccc(C(C)Br)cc1 470, Cl-Cl in chlorine, ClCl 242; formed C-Cl in Cc1ccc(C(C)Br)c(Cl)c1 402, H-Cl in hydrogen chloride, Cl 431; ΔH 712 - 833 = -121 kJ/mol

Cc1ccc(C=CC=C=O)cc1 + chloromethane, CCl → methane, C + Cc1ccc(C=CC=C=O)c(Cl)c1; broken H-C in Cc1ccc(C=CC=C=O)cc1 467, C-Cl in chloromethane, CCl 350; formed H-C in methane, C 438, C-Cl in Cc1ccc(C=CC=C=O)c(Cl)c1 401; ΔH 817 - 839 = -22 kJ/mol